**Isomers, computed (isolated molecules, 298.15 K)**

C5H8O4 (±0.8 kJ/mol):

isomer: enthalpy above the lowest of these (kJ/mol)
COC(=O)/C=C\C(O)O: 3.0
COC(=O)/C=C/C(O)O: 0.0

C9H11NO2S (±1 kJ/mol):

COc1ccc(/C(CS)=N\O)cc1: 9.3
COc1ccc(/C(CS)=N/O)cc1: 0.0

C19H25F3O (±1.4 kJ/mol):

C[C@H](C1CCCCC1)[C@@H]1CCc2ccccc2[C@@H]1OC(F)(F)F: 6.8
C[C@H](C1CCCCC1)[C@H]1CCc2ccccc2[C@@H]1OC(F)(F)F: 6.2
C[C@H](C1CCCCC1)[C@@H]1CCc2ccccc2[C@H]1OC(F)(F)F: 2.5
C[C@H](C1CCCCC1)[C@H]1CCc2ccccc2[C@H]1OC(F)(F)F: 0.0

C10H18O (±0.9 kJ/mol):

C=C(C)[C@H](O)/C=C\C(C)(C)C: 18.9
C=C(C)[C@H](O)/C=C/C(C)(C)C: 0.0

C6H8N2O2 (±1.9 kJ/mol):

COc1cc(CO)cnn1: 161.2
C=C[C@H]1NCO[C@]1(O)C#N: 149.7
CC(=O)COc1cn[nH]c1: 137.0
CC(=O)CCc1nnco1: 79.6
COC(=O)c1[nH]ncc1C: 29.5
COc1cnc(O)cc1N: 18.9
CC(=O)c1nc[nH]c1CO: 1.8
CC(=O)Nc1[nH]ccc1O: 0.0

C13H17N (±1 kJ/mol):

c1cc([C@H]2CC[C@H]2C2CCC2)ccn1: 3.6
c1cc([C@H]2CC[C@@H]2C2CCC2)ccn1: 0.0